Conformers, computed (gas phase, atoms numbered as in the SMILES, hydrogens last, machine-learned potential, ±0.4 kJ/mol)

C[C@@H](NO)O[C@@]1([Si](C)(C)C)N[C@H]([C@H](C)c2ccccc2)SC[C@H]1S

conformer: shape, ΔE (kJ/mol)
- 1: C1-C2-N3-O4 69°; C2-N3-O4-H30 46°; C1-C2-O5-C6 159°; C2-O5-C6-Si7 17°; O5-C6-Si7-C8 -41°; O5 on C6 axial; Si7 on C6 equatorial; C13 on C12 equatorial; S24 on C23 equatorial; hydrogen bond O4-H···O5 2.23 Å, 0.00
- 2: C1-C2-N3-O4 45°; C2-N3-O4-H30 115°; C1-C2-O5-C6 115°; C2-O5-C6-Si7 -71°; O5-C6-Si7-C8 -41°; O5 on C6 axial; Si7 on C6 equatorial; C13 on C12 equatorial; S24 on C23 equatorial, 0.09
- 3: C1-C2-N3-O4 -80°; C2-N3-O4-H30 125°; C1-C2-O5-C6 109°; C2-O5-C6-Si7 -67°; O5-C6-Si7-C8 -162°; O5 on C6 axial; Si7 on C6 equatorial; C13 on C12 equatorial; S24 on C23 equatorial, 6.62
- 4: C1-C2-N3-O4 66°; C2-N3-O4-H30 -121°; C1-C2-O5-C6 149°; C2-O5-C6-Si7 -51°; O5-C6-Si7-C8 -26°; O5 on C6 axial; Si7 on C6 equatorial; C13 on C12 equatorial; S24 on C23 equatorial, 6.67
- 5: C1-C2-N3-O4 -67°; C2-N3-O4-H30 -111°; C1-C2-O5-C6 168°; C2-O5-C6-Si7 99°; O5-C6-Si7-C8 66°; O5 on C6 axial; Si7 on C6 equatorial; C13 on C12 equatorial; S24 on C23 equatorial, 20.16

C[C@H](NO)O[C@H]1CC[C@@](C)([Si](C)(C)C)C[C@H]1CCCc1ncco1

- 1: C1-C2-N3-O4 176°; C2-N3-O4-H30 -125°; C1-C2-O5-C6 -145°; C2-O5-C6-C7 73°; C8-C9-Si11-C12 62°; O5 on C6 axial; C10 on C9 axial; Si11 on C9 equatorial; C17 on C16 equatorial, 0.00
- 2: C1-C2-N3-O4 61°; C2-N3-O4-H30 126°; C1-C2-O5-C6 -159°; C2-O5-C6-C7 82°; C8-C9-Si11-C12 56°; O5 on C6 axial; C10 on C9 axial; Si11 on C9 equatorial; C17 on C16 equatorial, 7.65
- 3: C1-C2-N3-O4 -69°; C2-N3-O4-H30 -49°; C1-C2-O5-C6 -117°; C2-O5-C6-C7 113°; C8-C9-Si11-C12 -175°; O5 on C6 axial; C10 on C9 axial; Si11 on C9 equatorial; C17 on C16 equatorial; hydrogen bond O4-H···O5 2.18 Å, 11.15
- 4: C1-C2-N3-O4 157°; C2-N3-O4-H30 109°; C1-C2-O5-C6 38°; C2-O5-C6-C7 69°; C8-C9-Si11-C12 48°; O5 on C6 axial; C10 on C9 axial; Si11 on C9 equatorial; C17 on C16 equatorial, 18.10
- 5: C1-C2-N3-O4 -49°; C2-N3-O4-H30 -108°; C1-C2-O5-C6 -75°; C2-O5-C6-C7 117°; C8-C9-Si11-C12 -175°; O5 on C6 axial; C10 on C9 axial; Si11 on C9 equatorial; C17 on C16 equatorial, 24.65

C[C@H](NO)O[C@H]1CC[C@@](C)([Si](C)(C)C)C[C@@H]1CCCc1ncco1

- 1: C1-C2-N3-O4 172°; C2-N3-O4-H30 -133°; C1-C2-O5-C6 -151°; C2-O5-C6-C7 87°; C8-C9-Si11-C12 -160°; O5 on C6 equatorial; C10 on C9 equatorial; Si11 on C9 axial; C17 on C16 equatorial, 0.00
- 2: C1-C2-N3-O4 59°; C2-N3-O4-H30 123°; C1-C2-O5-C6 -164°; C2-O5-C6-C7 93°; C8-C9-Si11-C12 68°; hydrogen bond N3-H···N21 2.19 Å, 7.55
- 3: C1-C2-N3-O4 -175°; C2-N3-O4-H30 49°; C1-C2-O5-C6 -111°; C2-O5-C6-C7 71°; C8-C9-Si11-C12 -79°; O5 on C6 equatorial; C10 on C9 equatorial; Si11 on C9 axial; C17 on C16 equatorial; hydrogen bond O4-H···O5 2.15 Å, 12.04
- 4: C1-C2-N3-O4 82°; C2-N3-O4-H30 -125°; C1-C2-O5-C6 -152°; C2-O5-C6-C7 88°; C8-C9-Si11-C12 -79°; O5 on C6 equatorial; C10 on C9 equatorial; Si11 on C9 axial; C17 on C16 equatorial, 13.22
- 5: C1-C2-N3-O4 167°; C2-N3-O4-H30 -125°; C1-C2-O5-C6 -175°; C2-O5-C6-C7 65°; C8-C9-Si11-C12 79°; O5 on C6 equatorial; C10 on C9 equatorial; Si11 on C9 axial; C17 on C16 equatorial, 16.41